## Calculated conformers (gas phase, atoms numbered as in the SMILES, hydrogens last, ±0.1 kcal/mol)

### CC(=O)OCC(=N)CCl

| conformer | shape | ΔE (kcal/mol) |
| --- | --- | --- |
| 1 | C1-C2-O4-C5 -180°; C2-O4-C5-C6 -81°; O4-C5-C6-N7 -16°; C5-C6-C8-Cl9 52° | 0.00 |
| 2 | C1-C2-O4-C5 -179°; C2-O4-C5-C6 178°; O4-C5-C6-N7 -2°; C5-C6-C8-Cl9 59° | 0.42 |
| 3 | C1-C2-O4-C5 -178°; C2-O4-C5-C6 -173°; O4-C5-C6-N7 -138°; C5-C6-C8-Cl9 174° | 0.54 |
| 4 | C1-C2-O4-C5 178°; C2-O4-C5-C6 76°; O4-C5-C6-N7 -164°; C5-C6-C8-Cl9 172° | 0.98 |

### CC(=O)OCC(=N)N(C)C

| conformer | shape | ΔE (kcal/mol) |
| --- | --- | --- |
| 1 | C1-C2-O4-C5 179°; C2-O4-C5-C6 -176°; O4-C5-C6-N7 4°; C5-C6-N8-C9 -173° | 0.00 |
| 2 | C1-C2-O4-C5 -178°; C2-O4-C5-C6 94°; O4-C5-C6-N7 0°; C5-C6-N8-C9 174° | 0.19 |
| 3 | C1-C2-O4-C5 -180°; C2-O4-C5-C6 -87°; O4-C5-C6-N7 99°; C5-C6-N8-C9 35° | 1.26 |
| 4 | C1-C2-O4-C5 179°; C2-O4-C5-C6 176°; O4-C5-C6-N7 123°; C5-C6-N8-C9 -176° | 1.33 |
| 5 | C1-C2-O4-C5 180°; C2-O4-C5-C6 180°; O4-C5-C6-N7 105°; C5-C6-N8-C9 26° | 1.34 |

### CC(=O)OCC(=N)O

| conformer | shape | ΔE (kcal/mol) |
| --- | --- | --- |
| 1 | C1-C2-O4-C5 -180°; C2-O4-C5-C6 179°; O4-C5-C6-N7 0°; C5-C6-O8-H15 180° | 0.00 |
| 2 | C1-C2-O4-C5 179°; C2-O4-C5-C6 90°; O4-C5-C6-N7 3°; C5-C6-O8-H15 -179° | 0.29 |
| 3 | C1-C2-O4-C5 -178°; C2-O4-C5-C6 -86°; O4-C5-C6-N7 71°; C5-C6-O8-H15 -180°; hydrogen bond N7-H···O3 2.27 Å | 2.13 |
| 4 | C1-C2-O4-C5 172°; C2-O4-C5-C6 -77°; O4-C5-C6-N7 -1°; C5-C6-O8-H15 -179° | 3.93 |

### CC(=O)OCC(=N)c1ccc(Cl)cc1

| conformer | shape | ΔE (kcal/mol) |
| --- | --- | --- |
| 1 | C1-C2-O4-C5 180°; C2-O4-C5-C6 180°; O4-C5-C6-N7 0°; C5-C6-C8-C9 0° | 0.00 |
| 2 | C1-C2-O4-C5 180°; C2-O4-C5-C6 93°; O4-C5-C6-N7 2°; C5-C6-C8-C9 180° | 0.45 |
| 3 | C1-C2-O4-C5 -178°; C2-O4-C5-C6 98°; O4-C5-C6-N7 0°; C5-C6-C8-C9 2° | 0.49 |
| 4 | C1-C2-O4-C5 180°; C2-O4-C5-C6 -122°; O4-C5-C6-N7 -128°; C5-C6-C8-C9 34° | 1.39 |
| 5 | C1-C2-O4-C5 -177°; C2-O4-C5-C6 81°; O4-C5-C6-N7 -111°; C5-C6-C8-C9 -4° | 1.51 |

### CC(C)(C)C(=N)CBr

| conformer | shape | ΔE (kcal/mol) |
| --- | --- | --- |
| 1 | C1-C2-C5-N6 13°; C2-C5-C7-Br8 94° | 0.00 |
| 2 | C1-C2-C5-N6 180°; C2-C5-C7-Br8 -180° | 3.40 |

### CC(C)(C)C(=N)CCCl

| conformer | shape | ΔE (kcal/mol) |
| --- | --- | --- |
| 1 | C1-C2-C5-N6 -12°; C2-C5-C7-C8 167°; C5-C7-C8-Cl9 -179° | 0.00 |
| 2 | C1-C2-C5-N6 -4°; C2-C5-C7-C8 142°; C5-C7-C8-Cl9 -71° | 0.27 |
| 3 | C1-C2-C5-N6 1°; C2-C5-C7-C8 116°; C5-C7-C8-Cl9 -179° | 0.92 |
| 4 | C1-C2-C5-N6 -179°; C2-C5-C7-C8 180°; C5-C7-C8-Cl9 180° | 1.47 |
| 5 | C1-C2-C5-N6 -13°; C2-C5-C7-C8 167°; C5-C7-C8-Cl9 -67° | 1.76 |